Calculated bond dissociation enthalpies (gas phase, 298.15 K, machine-learned potential, ±2 kJ/mol):

CC(C)(C)c1nc2ccc(C3CC3)cc2[nH]1:

bond: radicals formed | bond dissociation enthalpy (kJ/mol)
C-C: [CH3] (methyl radical) + C[C](C)c1nc2ccc(C3CC3)cc2[nH]1 | 315
C-C: C[C](C)C (tert-butyl radical) + [c]1nc2ccc(C3CC3)cc2[nH]1 | 444
C-C: CC(C)(C)c1nc2cc[c]cc2[nH]1 + [CH]1CC1 | 471
C-H: [CH2]C(C)(C)c1nc2ccc(C3CC3)cc2[nH]1 + [H] (hydrogen atom) | 426
C-H: CC(C)(C)c1nc2[c]cc(C3CC3)cc2[nH]1 + [H] (hydrogen atom) | 478
C-H: CC(C)(C)c1nc2c[c]c(C3CC3)cc2[nH]1 + [H] (hydrogen atom) | 470
C-H: CC(C)(C)c1nc2ccc([C]3CC3)cc2[nH]1 + [H] (hydrogen atom) | 406
C-H: CC(C)(C)c1nc2ccc(C3[CH]C3)cc2[nH]1 + [H] (hydrogen atom) | 452
C-H: CC(C)(C)c1nc2ccc(C3CC3)[c]c2[nH]1 + [H] (hydrogen atom) | 473
N-H: CC(C)(C)C1=Nc2ccc(C3CC3)cc2[N]1 + [H] (hydrogen atom) | 398

CC#CCC(=NC)OC:

C-C: [CH3] (methyl radical) + [C]#CCC(=NC)OC | 527
C-C: [C]#CC + [CH2]C(=NC)OC | 484
C-C: [CH2]C#CC + CN=[C]OC | 336
C-N: CC#CCC(=[N])OC + [CH3] (methyl radical) | 332
C-O: CC#CC[C]=NC + C[O] (methoxy radical) | 402
C-O: CC#CCC([O])=NC + [CH3] (methyl radical) | 297
C-H: [CH2]C#CCC(=NC)OC + [H] (hydrogen atom) | 381
C-H: CC#C[CH]C(=NC)OC + [H] (hydrogen atom) | 353
C-H: [CH2]N=C(CC#CC)OC + [H] (hydrogen atom) | 374
C-H: [CH2]OC(CC#CC)=NC + [H] (hydrogen atom) | 414

C=Cc1coc(OC(C)=O)n1:

C-C: [CH]=C (vinyl radical) + CC(=O)Oc1n[c]co1 | 523
C-O: C=Cc1co[c]n1 + CC([O])=O | 443
C-O: C=Cc1coc([O])n1 + C[C]=O (acetyl radical) | 257
C-C: C=Cc1coc(O[C]=O)n1 + [CH3] (methyl radical) | 398
C-H: [CH]=Cc1coc(OC(C)=O)n1 + [H] (hydrogen atom) | 472
C-H: C=[C]c1coc(OC(C)=O)n1 + [H] (hydrogen atom) | 449
C-H: C=Cc1[c]oc(OC(C)=O)n1 + [H] (hydrogen atom) | 509
C-H: [CH2]C(=O)Oc1nc(C=C)co1 + [H] (hydrogen atom) | 413

CC(C)(C)CC(=O)NCC(=O)O:

C-C: [CH3] (methyl radical) + C[C](C)CC(=O)NCC(=O)O | 365
C-C: C[C](C)C (tert-butyl radical) + [CH2]C(=O)NCC(=O)O | 349
C-C: [CH2]C(C)(C)C + O=[C]NCC(=O)O | 373
C-N: CC(C)(C)C[C]=O + [NH]CC(=O)O | 404
C-N: CC(C)(C)CC([NH])=O + [CH2]C(=O)O | 386
C-C: [CH2]NC(=O)CC(C)(C)C + O=[C]O | 361
C-O: CC(C)(C)CC(=O)NC[C]=O + [OH] (hydroxyl radical) | 464
C-H: [CH2]C(C)(C)CC(=O)NCC(=O)O + [H] (hydrogen atom) | 430
C-H: CC(C)(C)[CH]C(=O)NCC(=O)O + [H] (hydrogen atom) | 398
N-H: CC(C)(C)CC(=O)[N]CC(=O)O + [H] (hydrogen atom) | 461
C-H: CC(C)(C)CC(=O)N[CH]C(=O)O + [H] (hydrogen atom) | 350
O-H: CC(C)(C)CC(=O)NCC([O])=O + [H] (hydrogen atom) | 464